Enthalpies of homolysis (calculated, isolated molecules, 298.15 K, some bonds left out, from a machine-learned potential, ±0.02 eV):

**N#CC1NCCC1N**

{"bond": "C-H", "radicals_formed": "N#C[C]1NCCC1N + hydrogen atom, [H]", "enthalpy_of_homolysis_ev": 3.525}
{"bond": "C-N", "radicals_formed": "N#CC1[CH]CCN1 + amino radical, [NH2]", "enthalpy_of_homolysis_ev": 3.736}
{"bond": "C-H", "radicals_formed": "N#CC1N[CH]CC1N + hydrogen atom, [H]", "enthalpy_of_homolysis_ev": 3.991}
{"bond": "C-H", "radicals_formed": "N#CC1NCC[C]1N + hydrogen atom, [H]", "enthalpy_of_homolysis_ev": 4.019}
{"bond": "N-H", "radicals_formed": "N#CC1[N]CCC1N + hydrogen atom, [H]", "enthalpy_of_homolysis_ev": 4.123}
{"bond": "C-H", "radicals_formed": "N#CC1NC[CH]C1N + hydrogen atom, [H]", "enthalpy_of_homolysis_ev": 4.284}
{"bond": "N-H", "radicals_formed": "N#CC1NCCC1[NH] + hydrogen atom, [H]", "enthalpy_of_homolysis_ev": 4.383}
{"bond": "C-C", "radicals_formed": "[C]#N + NC1[CH]NCC1", "enthalpy_of_homolysis_ev": 4.886}

**NCNc1ccccc1**

{"bond": "C-N", "radicals_formed": "[CH2]N + [NH]c1ccccc1", "enthalpy_of_homolysis_ev": 2.997}
{"bond": "C-N", "radicals_formed": "amino radical, [NH2] + [CH2]Nc1ccccc1", "enthalpy_of_homolysis_ev": 3.474}
{"bond": "N-H", "radicals_formed": "NC[N]c1ccccc1 + hydrogen atom, [H]", "enthalpy_of_homolysis_ev": 3.848}
{"bond": "C-H", "radicals_formed": "N[CH]Nc1ccccc1 + hydrogen atom, [H]", "enthalpy_of_homolysis_ev": 3.974}
{"bond": "C-N", "radicals_formed": "[NH]CN + phenyl radical, [c]1ccccc1", "enthalpy_of_homolysis_ev": 4.345}
{"bond": "N-H", "radicals_formed": "[NH]CNc1ccccc1 + hydrogen atom, [H]", "enthalpy_of_homolysis_ev": 4.402}
{"bond": "C-H", "radicals_formed": "NCNc1[c]cccc1 + hydrogen atom, [H]", "enthalpy_of_homolysis_ev": 4.856}
{"bond": "C-H", "radicals_formed": "NCNc1c[c]ccc1 + hydrogen atom, [H]", "enthalpy_of_homolysis_ev": 4.871}
{"bond": "C-H", "radicals_formed": "NCNc1cc[c]cc1 + hydrogen atom, [H]", "enthalpy_of_homolysis_ev": 4.931}

**NC1CCCC1Cl**

{"bond": "C-N", "radicals_formed": "amino radical, [NH2] + ClC1[CH]CCC1", "enthalpy_of_homolysis_ev": 3.613}
{"bond": "C-Cl", "radicals_formed": "NC1[CH]CCC1 + chlorine atom, [Cl]", "enthalpy_of_homolysis_ev": 3.667}
{"bond": "C-H", "radicals_formed": "N[C]1CCCC1Cl + hydrogen atom, [H]", "enthalpy_of_homolysis_ev": 3.749}
{"bond": "C-H", "radicals_formed": "NC1CCC[C]1Cl + hydrogen atom, [H]", "enthalpy_of_homolysis_ev": 4.137}
{"bond": "C-H", "radicals_formed": "NC1CC[CH]C1Cl + hydrogen atom, [H]", "enthalpy_of_homolysis_ev": 4.176}
{"bond": "C-H", "radicals_formed": "NC1C[CH]CC1Cl + hydrogen atom, [H]", "enthalpy_of_homolysis_ev": 4.207}
{"bond": "C-H", "radicals_formed": "NC1[CH]CCC1Cl + hydrogen atom, [H]", "enthalpy_of_homolysis_ev": 4.231}
{"bond": "N-H", "radicals_formed": "[NH]C1CCCC1Cl + hydrogen atom, [H]", "enthalpy_of_homolysis_ev": 4.362}

**NNc1cn[nH]c1**

{"bond": "N-N", "radicals_formed": "amino radical, [NH2] + [NH]c1cn[nH]c1", "enthalpy_of_homolysis_ev": 2.205}
{"bond": "N-H", "radicals_formed": "N[N]c1cn[nH]c1 + hydrogen atom, [H]", "enthalpy_of_homolysis_ev": 3.204}
{"bond": "N-H", "radicals_formed": "[NH]Nc1cn[nH]c1 + hydrogen atom, [H]", "enthalpy_of_homolysis_ev": 3.464}
{"bond": "C-N", "radicals_formed": "[NH]N + [c]1cn[nH]c1", "enthalpy_of_homolysis_ev": 3.755}
{"bond": "N-H", "radicals_formed": "NNC1=C[N]N=C1 + hydrogen atom, [H]", "enthalpy_of_homolysis_ev": 4.003}
{"bond": "C-H", "radicals_formed": "NNc1[c][nH]nc1 + hydrogen atom, [H]", "enthalpy_of_homolysis_ev": 4.928}
{"bond": "C-H", "radicals_formed": "NNc1[c]n[nH]c1 + hydrogen atom, [H]", "enthalpy_of_homolysis_ev": 5.108}

**NC1CCCC1CCO**

{"bond": "C-N", "radicals_formed": "amino radical, [NH2] + OCCC1[CH]CCC1", "enthalpy_of_homolysis_ev": 3.819}
{"bond": "C-C", "radicals_formed": "[CH2]C1CCCC1N + [CH2]O", "enthalpy_of_homolysis_ev": 3.883}
{"bond": "C-C", "radicals_formed": "NC1[CH]CCC1 + [CH2]CO", "enthalpy_of_homolysis_ev": 3.929}
{"bond": "C-H", "radicals_formed": "NC1CCCC1C[CH]O + hydrogen atom, [H]", "enthalpy_of_homolysis_ev": 4.038}
{"bond": "C-H", "radicals_formed": "N[C]1CCCC1CCO + hydrogen atom, [H]", "enthalpy_of_homolysis_ev": 4.089}
{"bond": "C-H", "radicals_formed": "NC1CCC[C]1CCO + hydrogen atom, [H]", "enthalpy_of_homolysis_ev": 4.110}
{"bond": "C-H", "radicals_formed": "NC1[CH]CCC1CCO + hydrogen atom, [H]", "enthalpy_of_homolysis_ev": 4.167}
{"bond": "C-H", "radicals_formed": "NC1CC[CH]C1CCO + hydrogen atom, [H]", "enthalpy_of_homolysis_ev": 4.168}
{"bond": "C-H", "radicals_formed": "NC1C[CH]CC1CCO + hydrogen atom, [H]", "enthalpy_of_homolysis_ev": 4.173}
{"bond": "C-O", "radicals_formed": "[CH2]CC1CCCC1N + hydroxyl radical, [OH]", "enthalpy_of_homolysis_ev": 4.236}
{"bond": "C-H", "radicals_formed": "NC1CCCC1[CH]CO + hydrogen atom, [H]", "enthalpy_of_homolysis_ev": 4.272}
{"bond": "N-H", "radicals_formed": "[NH]C1CCCC1CCO + hydrogen atom, [H]", "enthalpy_of_homolysis_ev": 4.393}
{"bond": "O-H", "radicals_formed": "NC1CCCC1CC[O] + hydrogen atom, [H]", "enthalpy_of_homolysis_ev": 4.668}

**c1ccn(C2CCC2)c1**

{"bond": "C-N", "radicals_formed": "C1=C[N]C=C1 + [CH]1CCC1", "enthalpy_of_homolysis_ev": 3.587}
{"bond": "C-H", "radicals_formed": "c1ccn([C]2CCC2)c1 + hydrogen atom, [H]", "enthalpy_of_homolysis_ev": 4.029}
{"bond": "C-H", "radicals_formed": "[CH]1CCC1n1cccc1 + hydrogen atom, [H]", "enthalpy_of_homolysis_ev": 4.364}
{"bond": "C-H", "radicals_formed": "[CH]1CC(n2cccc2)C1 + hydrogen atom, [H]", "enthalpy_of_homolysis_ev": 4.364}
{"bond": "C-H", "radicals_formed": "[c]1ccn(C2CCC2)c1 + hydrogen atom, [H]", "enthalpy_of_homolysis_ev": 5.162}
{"bond": "C-H", "radicals_formed": "[c]1cccn1C1CCC1 + hydrogen atom, [H]", "enthalpy_of_homolysis_ev": 5.168}

**NCCOC(=O)C(N)S**

{"bond": "C-S", "radicals_formed": "N[CH]C(=O)OCCN + sulfanyl radical, [SH]", "enthalpy_of_homolysis_ev": 2.437}
{"bond": "C-N", "radicals_formed": "NCCOC(=O)[CH]S + amino radical, [NH2]", "enthalpy_of_homolysis_ev": 3.146}
{"bond": "C-H", "radicals_formed": "NCCOC(=O)[C](N)S + hydrogen atom, [H]", "enthalpy_of_homolysis_ev": 3.461}
{"bond": "C-C", "radicals_formed": "NCCO[C]=O + N[CH]S", "enthalpy_of_homolysis_ev": 3.589}
{"bond": "C-C", "radicals_formed": "[CH2]N + [CH2]OC(=O)C(N)S", "enthalpy_of_homolysis_ev": 3.658}
{"bond": "C-N", "radicals_formed": "amino radical, [NH2] + [CH2]COC(=O)C(N)S", "enthalpy_of_homolysis_ev": 3.779}
{"bond": "S-H", "radicals_formed": "NCCOC(=O)C(N)[S] + hydrogen atom, [H]", "enthalpy_of_homolysis_ev": 3.827}
{"bond": "C-H", "radicals_formed": "N[CH]COC(=O)C(N)S + hydrogen atom, [H]", "enthalpy_of_homolysis_ev": 3.896}
{"bond": "C-H", "radicals_formed": "NC[CH]OC(=O)C(N)S + hydrogen atom, [H]", "enthalpy_of_homolysis_ev": 4.338}
{"bond": "C-O", "radicals_formed": "NCC[O] + NC(S)[C]=O", "enthalpy_of_homolysis_ev": 4.383}
{"bond": "N-H", "radicals_formed": "[NH]CCOC(=O)C(N)S + hydrogen atom, [H]", "enthalpy_of_homolysis_ev": 4.383}
{"bond": "N-H", "radicals_formed": "[NH]C(S)C(=O)OCCN + hydrogen atom, [H]", "enthalpy_of_homolysis_ev": 4.398}